Reaction enthalpies from bond strengths, calculated (isolated molecules, 298.15 K, bond dissociation enthalpies in kJ/mol, machine-learned potential, ±2 kJ/mol)

CCc1ccc(C(=O)O)s1 + bromine, BrBr -> hydrogen bromide, Br + CC(Br)c1ccc(C(=O)O)s1: ΔH -48 kJ/mol
  broken: H-C in CCc1ccc(C(=O)O)s1 348, Br-Br in bromine, BrBr 192
  formed: H-Br in hydrogen bromide, Br 365, C-Br in CC(Br)c1ccc(C(=O)O)s1 223

CCc1ccc(C=O)s1 + hydrogen peroxide, OO -> ethanol, CCO + O=Cc1ccc(O)s1: ΔH -201 kJ/mol
  broken: C-C in CCc1ccc(C=O)s1 450, O-O in hydrogen peroxide, OO 210
  formed: C-O in ethanol, CCO 393, C-O in O=Cc1ccc(O)s1 468

CN(C)c1ccc(S(C)(=O)=O)s1 + ammonia, N -> CS(=O)(=O)c1ccc(N)s1 + dimethylamine, CNC: ΔH 32 kJ/mol
  broken: C-N in CN(C)c1ccc(S(C)(=O)=O)s1 421, N-H in ammonia, N 449
  formed: C-N in CS(=O)(=O)c1ccc(N)s1 445, N-H in dimethylamine, CNC 393